Tautomers, calculated (isolated molecules, 298.15 K, from a machine-learned potential, ±0.4 kcal/mol)

tautomer A	tautomer B	ΔH (A to B) (kcal/mol)	ΔG (A to B) (kcal/mol)	B at equilibrium (%)
CC(C)(C)CC(=S)OCC1CC1	CC(C)(C)C=C(S)OCC1CC1	18.3	17.5	<1
CC(C)COC(=O)CN(C)C	CC(C)COC(O)=CN(C)C	21.0	21.2	<1
Fc1nc(C2CC2)c[nH]1	Fc1ncc(C2CC2)[nH]1	-0.1	-0.2	57
O=C(O)C(O)C(=O)O	O=C(O)C(=O)C(O)O	20.5	19.6	<1
O=C(O)C(O)C(=O)O	O=C(O)C(O)=C(O)O	12.6	12.2	<1